Conformers of CP(C)c1cccc([S@@](C)=O)c1, computed (isolated molecules, atoms numbered as in the SMILES, hydrogens last, ±0.1 kcal/mol)

| conformer | shape | ΔE (kcal/mol) |
| --- | --- | --- |
| 1 | C1-P2-C4-C5 128°; C7-C8-S9-C10 78° | 0.00 |
| 2 | C1-P2-C4-C5 173°; C7-C8-S9-C10 79° | 0.13 |
| 3 | C1-P2-C4-C5 50°; C7-C8-S9-C10 -107° | 0.30 |
| 4 | C1-P2-C4-C5 125°; C7-C8-S9-C10 -108° | 0.77 |